Distorted molecules, computed forces (kJ/mol/nm, ±9) and positions (nm). Atoms in the order of the SMILES, hydrogens last

# FC(F)(F)OCOC(=S)CCCl

Energy above the relaxed shape: 28.7 kJ/mol

atom  Fx (kJ/mol/nm)  Fy (kJ/mol/nm)  Fz (kJ/mol/nm)  x (nm)   y (nm)   z (nm)
F1    41              129             201             -0.4289  -0.0817  -0.0115
C2    568             2125            1498            -0.3117  -0.0973  -0.0695
F3    -90             -1820           -1784           -0.3229  -0.1844  -0.1614
F4    -303            -351            228             -0.2758  0.0192   -0.1288
O5    -600            53              -294            -0.2204  -0.1313  0.0262
C6    1040            -890            970             -0.0896  -0.1358  -0.0197
O7    285             220             -573            -0.0300  -0.0103  0.0066
C8    -698            2530            1532            0.0988   0.0027   -0.0294
S9    655             -1173           -727            0.1967   -0.1060  -0.0904
C10   -1218           -638            964             0.1457   0.1468   0.0099
C11   930             -1149           -1034           0.2616   0.1446   0.1073
Cl12  -83             -73             205             0.2156   0.0695   0.2606
H13   -431            142             -352            -0.0349  -0.2089  0.0425
H14   -141            120             -261            -0.0794  -0.1636  -0.1238
H15   500             -560            -790            0.0627   0.2015   0.0624
H16   150             275             -373            0.1738   0.1984   -0.0801
H17   119             551             166             0.2964   0.2435   0.1278
H18   -723            510             428             0.3463   0.0845   0.0649

Bond to hydrogen, length, relaxed length, force on H away from its neighbour:
C6–H13 0.1105 0.1085 -506
C6–H14 0.1082 0.1087 207
C10–H15 0.1124 0.1088 -1011
C10–H16 0.1075 0.1092 484
C11–H17 0.1068 0.1086 581
C11–H18 0.1122 0.1085 -981

# COCCC(=O)Cc1ccco1

Energy above the relaxed shape: 178.9 kJ/mol

atom  Fx (kJ/mol/nm)  Fy (kJ/mol/nm)  Fz (kJ/mol/nm)  x (nm)   y (nm)   z (nm)
C1    16              19              -16             -0.3412  0.0422   -0.1267
O2    32              -40             -16             -0.2079  0.0228   -0.0851
C3    -279            86              -41             -0.1163  0.0546   -0.1878
C4    -254            -2614           -1029           0.0235   0.0410   -0.1309
C5    1106            12184           -2271           0.0383   0.1167   -0.0132
O6    -521            -6813           1300            0.0502   0.2588   -0.0403
C7    -218            -1822           1886            0.0362   0.0872   0.1245
C8    165             -508            621             0.1283   -0.0268  0.1470
C9    47              -32             -7              0.1103   -0.1557  0.1853
C10   -36             -31             -6              0.2401   -0.2165  0.1854
C11   8               8               3               0.3265   -0.1199  0.1467
O12   -50             61              -17             0.2605   -0.0034  0.1226
H13   8               -5              4               -0.3592  0.1467   -0.1532
H14   -9              -6              11              -0.4055  0.0145   -0.0437
H15   0               -6              3               -0.3649  -0.0206  -0.2131
H16   60              -24             16              -0.1302  -0.0128  -0.2730
H17   68              -18             73              -0.1323  0.1575   -0.2220
H18   -87             -590            -621            0.0397   -0.0611  -0.0967
H19   45              184             257             0.0962   0.0651   -0.2082
H20   -87             -188            379             -0.0658  0.0522   0.1417
H21   0               144             -534            0.0573   0.1702   0.1919
H22   -10             -5              13              0.0161   -0.2013  0.2100
H23   2               7               -4              0.2651   -0.3180  0.2109
H24   -8              8               -4              0.4329   -0.1173  0.1324

Bond to hydrogen, length, relaxed length, force on H away from its neighbour:
C1–H13 0.1093 0.1093 -7
C1–H14 0.1086 0.1086 15
C1–H15 0.1094 0.1094 1
C3–H16 0.1095 0.1095 -5
C3–H17 0.1096 0.1096 -50
C4–H18 0.1089 0.1089 345
C4–H19 0.1088 0.1088 -112
C7–H20 0.1092 0.1092 201
C7–H21 0.1090 0.1090 -221
C9–H22 0.1075 0.1075 14
C10–H23 0.1076 0.1076 -7
C11–H24 0.1074 0.1074 -7